# Enthalpies of homolysis (calculated, gas phase, 298.15 K, from a machine-learned potential, ±0.02 eV)

## CS(=O)(=O)CCCCC(N)=O

bond	radicals formed	enthalpy of homolysis (eV)
C-S	methyl radical, [CH3] + NC(=O)CCCC[S](=O)=O	3.122
C-S	C[S](=O)=O + [CH2]CCCC(N)=O	3.199
C-C	[CH2]S(C)(=O)=O + [CH2]CCC(N)=O	4.091
C-C	[CH2]CS(C)(=O)=O + [CH2]CC(N)=O	3.909
C-C	[CH2]CCS(C)(=O)=O + [CH2]C(N)=O	3.819
C-C	[CH2]CCCS(C)(=O)=O + N[C]=O	3.860
C-N	CS(=O)(=O)CCCC[C]=O + amino radical, [NH2]	4.340
C-H	[CH2]S(=O)(=O)CCCCC(N)=O + hydrogen atom, [H]	4.555
C-H	CS(=O)(=O)[CH]CCCC(N)=O + hydrogen atom, [H]	4.246
C-H	CS(=O)(=O)C[CH]CCC(N)=O + hydrogen atom, [H]	4.171
C-H	CS(=O)(=O)CC[CH]CC(N)=O + hydrogen atom, [H]	4.292
C-H	CS(=O)(=O)CCC[CH]C(N)=O + hydrogen atom, [H]	4.070
N-H	CS(=O)(=O)CCCCC([NH])=O + hydrogen atom, [H]	4.833

## CS(=O)(=O)CCCCC=O

bond	radicals formed	enthalpy of homolysis (eV)
C-S	methyl radical, [CH3] + O=CCCCC[S](=O)=O	3.150
C-S	C[S](=O)=O + [CH2]CCCC=O	3.170
C-C	[CH2]S(C)(=O)=O + [CH2]CCC=O	4.049
C-C	[CH2]CS(C)(=O)=O + [CH2]CC=O	3.860
C-C	[CH2]CCS(C)(=O)=O + [CH2]C=O	3.630
C-C	[CH2]CCCS(C)(=O)=O + formyl radical, [CH]=O	3.669
C-H	[CH2]S(=O)(=O)CCCCC=O + hydrogen atom, [H]	4.543
C-H	CS(=O)(=O)[CH]CCCC=O + hydrogen atom, [H]	4.253
C-H	CS(=O)(=O)C[CH]CCC=O + hydrogen atom, [H]	4.197
C-H	CS(=O)(=O)CC[CH]CC=O + hydrogen atom, [H]	4.289
C-H	CS(=O)(=O)CCC[CH]C=O + hydrogen atom, [H]	3.939
C-H	CS(=O)(=O)CCCC[C]=O + hydrogen atom, [H]	3.907